A relaxed molecule, calculated positions (Å). Atoms in the order of the SMILES, hydrogens last

Positions:
C1 -4.059 1.732 -0.361
C2 -2.795 0.947 -0.543
O3 -2.707 -0.246 -0.593
O4 -1.737 1.800 -0.644
C5 -0.460 1.272 -0.812
C6 0.303 1.816 -1.835
C7 1.617 1.389 -1.986
C8 2.143 0.429 -1.132
C9 1.364 -0.125 -0.112
C10 1.947 -1.160 0.751
C11 1.251 -2.022 1.495
C12 1.871 -3.072 2.352
F13 3.252 -3.034 2.282
C14 0.051 0.322 0.053
H15 -4.902 1.052 -0.328
H16 -4.174 2.439 -1.179
H17 -4.000 2.303 0.563
H18 -0.130 2.565 -2.480
H19 2.229 1.808 -2.771
H20 3.164 0.096 -1.256
H21 3.027 -1.235 0.749
H22 0.167 -2.012 1.497
H23 1.552 -4.068 2.039
H24 1.591 -2.935 3.399
H25 -0.567 -0.058 0.852

Bonds of each atom but hydrogen, with their lengths:
C1: C2 1.499, H15 1.084, H16 1.087, H17 1.088
C2: C1 1.499, O3 1.197, O4 1.363
O3: C2 1.197
O4: C2 1.363, C5 1.392
C5: O4 1.392, C6 1.387, C14 1.383
C6: C5 1.387, C7 1.390, H18 1.079
C7: C6 1.390, C8 1.388, H19 1.080
C8: C7 1.388, C9 1.398, H20 1.081
C9: C8 1.398, C10 1.468, C14 1.397
C10: C9 1.468, C11 1.335, H21 1.083
C11: C10 1.335, C12 1.490, H22 1.084
C12: C11 1.490, F13 1.383, H23 1.092, H24 1.092
F13: C12 1.383
C14: C5 1.383, C9 1.397, H25 1.079

Double bonds: C2=O3, C10=C11
Aromatic bonds: C5:C6, C5:C14, C6:C7, C7:C8, C8:C9, C9:C14

SMILES: CC(=O)Oc1cccc(/C=C/CF)c1